Enthalpies of isomers, calculated (gas phase, 298.15 K):

**C10H15ClOS (±0.2 kcal/mol)**

| isomer | ΔH relative to the lowest isomer listed (kcal/mol) |
| --- | --- |
| C=C[C@H]1C[C@H](C(C)=O)CC[C@@]1(S)Cl | 2.0 |
| C=C[C@H]1C[C@H](C(C)=O)CC[C@]1(S)Cl | 1.6 |
| C=C[C@H]1C[C@@H](C(C)=O)CC[C@]1(S)Cl | 0.7 |
| C=C[C@H]1C[C@@H](C(C)=O)CC[C@@]1(S)Cl | 0.0 |

**C6H10O2S (±0.19 kcal/mol)**

| isomer | ΔH relative to the lowest isomer listed (kcal/mol) |
| --- | --- |
| C=CO[C@H](O)/C=C\SC | 0.2 |
| C=CO[C@H](O)/C=C/SC | 0.0 |

**C20H37NOS (±0.3 kcal/mol)**

| isomer | ΔH relative to the lowest isomer listed (kcal/mol) |
| --- | --- |
| CC(C)(C)[C@H]1CCCC[C@@H](NC[C@]23CCCC[C@H]2CSCO3)C1 | 5.4 |
| CC(C)(C)[C@H]1CCCC[C@H](NC[C@]23CCCC[C@H]2CSCO3)C1 | 3.4 |
| CC(C)(C)[C@H]1CCCC[C@H](NC[C@]23CCCC[C@@H]2CSCO3)C1 | 0.3 |
| CC(C)(C)[C@H]1CCCC[C@H](NC[C@@]23CCCC[C@H]2CSCO3)C1 | 0.0 |

**C7H6ClN (±0.4 kcal/mol)**

| isomer | ΔH relative to the lowest isomer listed (kcal/mol) |
| --- | --- |
| C=Cc1cncc(Cl)c1 | 4.5 |
| C=Cc1cnccc1Cl | 4.4 |
| C=Cc1ncccc1Cl | 3.1 |
| C=Cc1ccc(Cl)cn1 | 2.6 |
| C=Cc1ccc(Cl)nc1 | 2.3 |
| C=Cc1ccnc(Cl)c1 | 2.0 |
| C=Cc1cc(Cl)ccn1 | 1.7 |
| C=Cc1cccc(Cl)n1 | 0.0 |

**C9H18NP (±0.2 kcal/mol)**

| isomer | ΔH relative to the lowest isomer listed (kcal/mol) |
| --- | --- |
| CP(C)/N=C\C=C/C(C)(C)C | 7.0 |
| CP(C)/N=C/C=C\C(C)(C)C | 5.0 |
| CP(C)/N=C\C=C\C(C)(C)C | 1.8 |
| CP(C)/N=C/C=C/C(C)(C)C | 0.0 |

**C10H10N4 (±0.6 kcal/mol)**

| isomer | ΔH relative to the lowest isomer listed (kcal/mol) |
| --- | --- |
| C#Cc1ncc(N(C)CC#N)nc1C | 51.5 |
| c1ccc(NCc2cnnnc2)cc1 | 47.3 |
| C[C@H](c1ccncc1)c1ccnnn1 | 43.4 |
| c1cc2cnnnc2c2c1CCNC2 | 35.9 |
| Nc1ccccc1Cc1cncnn1 | 18.9 |
| CC(C)(C)c1cc(C#N)nc(C#N)n1 | 12.7 |
| Cn1ccnc1/C=N/c1ccccn1 | 8.2 |
| c1ccc(NCc2ccncn2)nc1 | 0.0 |

**C8H16N2O2 (±0.5 kcal/mol)**

| isomer | ΔH relative to the lowest isomer listed (kcal/mol) |
| --- | --- |
| CC(=O)[C@H]1CN(N(C)C)CCO1 | 44.8 |
| CC(=O)N1CCO[C@H](N(C)C)C1 | 11.2 |
| CCN1CCO[C@H](NC(C)=O)C1 | 2.4 |
| CC(C)N1CCO[C@H](C(N)=O)C1 | 0.0 |

**C14H11F3N4O2 (±0.3 kcal/mol)**

| isomer | ΔH relative to the lowest isomer listed (kcal/mol) |
| --- | --- |
| NC(=O)c1cc(C#C[C@H]2CC[C@H]2OC(F)(F)F)c2[nH]nnc2c1 | 1.3 |
| NC(=O)c1cc(C#C[C@H]2CC[C@@H]2OC(F)(F)F)c2[nH]nnc2c1 | 0.0 |